**Deprotonation enthalpy by substituent, computed (isolated molecules, 298.15 K, machine-learned potential, ±0.5 kcal/mol)**

{"substituent": "nitro", "molecule": "CN(C[N+](=O)[O-])C(=O)CS", "product": "CN([CH-][N+](=O)[O-])C(=O)CS", "deprotonation_enthalpy_kcal_per_mol": 338.6}
{"substituent": "formyl", "molecule": "CN(CC=O)C(=O)CS", "product": "CN([CH-]C=O)C(=O)CS", "deprotonation_enthalpy_kcal_per_mol": 342.4}
{"substituent": "carboxy", "molecule": "CN(CC(=O)O)C(=O)CS", "product": "CN([CH-]C(=O)O)C(=O)CS", "deprotonation_enthalpy_kcal_per_mol": 347.6}
{"substituent": "acetyl", "molecule": "CC(=O)CN(C)C(=O)CS", "product": "CC(=O)[CH-]N(C)C(=O)CS", "deprotonation_enthalpy_kcal_per_mol": 348.0}
{"substituent": "methoxycarbonyl", "molecule": "COC(=O)CN(C)C(=O)CS", "product": "COC(=O)[CH-]N(C)C(=O)CS", "deprotonation_enthalpy_kcal_per_mol": 350.2}
{"substituent": "cyano", "molecule": "CN(CC#N)C(=O)CS", "product": "CN([CH-]C#N)C(=O)CS", "deprotonation_enthalpy_kcal_per_mol": 351.6}
{"substituent": "methylsulfonyl", "molecule": "CN(CS(C)(=O)=O)C(=O)CS", "product": "CN([CH-]S(C)(=O)=O)C(=O)CS", "deprotonation_enthalpy_kcal_per_mol": 352.2}
{"substituent": "carbamoyl", "molecule": "CN(CC(N)=O)C(=O)CS", "product": "CN([CH-]C(N)=O)C(=O)CS", "deprotonation_enthalpy_kcal_per_mol": 356.9}